## Molecules in contact, computed (isolated molecules, best geometry found, against the relaxed molecules far apart, from a machine-learned potential, ±0.1 kcal/mol)

pair: interaction energy (kcal/mol) | closest contact
- CO/C=C/P with fluoromethane, CF: -2.9 | H···F 2.43 Å